Computed bond dissociation enthalpy by substituent (gas phase, 298.15 K, machine-learned potential, ±1.9 kJ/mol):

substituent: molecule | product | bond dissociation enthalpy (kJ/mol)
- dimethylamino: CN(C)c1ccc(Br)[nH]1 | CN(C)c1c[c]c(Br)[nH]1 + [H] | 502
- benzyl: Brc1ccc(Cc2ccccc2)[nH]1 | Brc1[c]cc(Cc2ccccc2)[nH]1 + [H] | 504
- mercapto: Sc1ccc(Br)[nH]1 | Sc1c[c]c(Br)[nH]1 + [H] | 504
- bromo: Brc1ccc(Br)[nH]1 | Brc1[c]cc(Br)[nH]1 + [H] | 504
- H: Brc1ccc[nH]1 | Brc1[c]cc[nH]1 + [H] | 504
- acetoxy: CC(=O)Oc1ccc(Br)[nH]1 | CC(=O)Oc1c[c]c(Br)[nH]1 + [H] | 505
- formyl: O=Cc1ccc(Br)[nH]1 | O=Cc1c[c]c(Br)[nH]1 + [H] | 505
- ethynyl: C#Cc1ccc(Br)[nH]1 | C#Cc1c[c]c(Br)[nH]1 + [H] | 505

- ethynyl: C#CC(NC(=O)c1ccccc1)C(N)=O | C#C[CH]C(N)=O + [NH]C(=O)c1ccccc1 | 329
- formyl: NC(=O)C(C=O)NC(=O)c1ccccc1 | NC(=O)[CH]C=O + [NH]C(=O)c1ccccc1 | 365
- methoxycarbonyl: COC(=O)C(NC(=O)c1ccccc1)C(N)=O | COC(=O)[CH]C(N)=O + [NH]C(=O)c1ccccc1 | 370
- dimethylamino: CN(C)C(NC(=O)c1ccccc1)C(N)=O | CN(C)[CH]C(N)=O + [NH]C(=O)c1ccccc1 | 370
- acetyl: CC(=O)C(NC(=O)c1ccccc1)C(N)=O | CC(=O)[CH]C(N)=O + [NH]C(=O)c1ccccc1 | 372
- carboxy: NC(=O)C(NC(=O)c1ccccc1)C(=O)O | NC(=O)[CH]C(=O)O + [NH]C(=O)c1ccccc1 | 378
- tert-butyl: CC(C)(C)C(NC(=O)c1ccccc1)C(N)=O | CC(C)(C)[CH]C(N)=O + [NH]C(=O)c1ccccc1 | 384
- H: NC(=O)CNC(=O)c1ccccc1 | [CH2]C(N)=O + [NH]C(=O)c1ccccc1 | 388

- methoxycarbonyl: COC(=O)c1cccc(O)n1 | COC(=O)c1cc[c]c(O)n1 + [H] | 481
- ethynyl: C#Cc1cccc(O)n1 | C#Cc1cc[c]c(O)n1 + [H] | 482
- aminomethyl: NCc1cccc(O)n1 | NCc1cc[c]c(O)n1 + [H] | 482
- phenyl: Oc1cccc(-c2ccccc2)n1 | Oc1[c]ccc(-c2ccccc2)n1 + [H] | 482
- cyclopropyl: Oc1cccc(C2CC2)n1 | Oc1[c]ccc(C2CC2)n1 + [H] | 482
- bromo: Oc1cccc(Br)n1 | Oc1[c]ccc(Br)n1 + [H] | 484
- hydroxymethyl: OCc1cccc(O)n1 | OCc1cc[c]c(O)n1 + [H] | 484
- nitro: O=[N+]([O-])c1cccc(O)n1 | O=[N+]([O-])c1cc[c]c(O)n1 + [H] | 485